Bonds broken and formed, computed (gas phase, 298.15 K, bond dissociation enthalpies in kJ/mol, machine-learned potential, ±1.9 kJ/mol):

C=CCPCS + hydrogen ([H][H]) → methanethiol (CS) + C=CCP; broken C-P in C=CCPCS 282.3, H-H in hydrogen ([H][H]) 435.4; formed C-H in methanethiol (CS) 396.7, P-H in C=CCP 341.4; ΔH 717.7 - 738.1 = -20.4 kJ/mol

C=CPCOC(F)(F)F + hydrogen bromide (Br) → FC(F)(F)OCBr + C=CP; broken C-P in C=CPCOC(F)(F)F 276.7, Br-H in hydrogen bromide (Br) 364.7; formed C-Br in FC(F)(F)OCBr 281.4, P-H in C=CP 318.4; ΔH 641.4 - 599.8 = 41.6 kJ/mol